**Bond strengths (computed, isolated molecules, 298.15 K, some bonds left out, from a machine-learned potential, ±2 kJ/mol)**

**CSc1ccc2ccc(-c3ccccc3)cc2n1**

bond: radicals formed; bond dissociation enthalpy (kJ/mol)
C-S: [CH3] + [S]c1ccc2ccc(-c3ccccc3)cc2n1; 314
C-S: C[S] + [c]1ccc2ccc(-c3ccccc3)cc2n1; 354
C-C: CSc1ccc2cc[c]cc2n1 + [c]1ccccc1; 495
C-H: [CH2]Sc1ccc2ccc(-c3ccccc3)cc2n1 + [H]; 396
C-H: CSc1[c]cc2ccc(-c3ccccc3)cc2n1 + [H]; 475
C-H: CSc1c[c]c2ccc(-c3ccccc3)cc2n1 + [H]; 471
C-H: CSc1ccc2[c]cc(-c3ccccc3)cc2n1 + [H]; 472
C-H: CSc1ccc2c[c]c(-c3ccccc3)cc2n1 + [H]; 472
C-H: CSc1ccc2ccc(-c3[c]cccc3)cc2n1 + [H]; 470
C-H: CSc1ccc2ccc(-c3c[c]ccc3)cc2n1 + [H]; 471
C-H: CSc1ccc2ccc(-c3cc[c]cc3)cc2n1 + [H]; 473
C-H: CSc1ccc2ccc(-c3ccccc3)[c]c2n1 + [H]; 480

**C=CC(N)OC=CCF**

C-C: [CH]=C + N[CH]OC=CCF; 413
C-N: C=C[CH]OC=CCF + [NH2]; 317
C-O: C=C[CH]N + [O]C=CCF; 203
C-O: C=CC(N)[O] + [CH]=CCF; 428
C-C: [CH]=COC(N)C=C + [CH2]F; 440
C-F: [CH2]C=COC(N)C=C + [F]; 405
C-H: [CH]=CC(N)OC=CCF + [H]; 469
C-H: C=[C]C(N)OC=CCF + [H]; 461
C-H: C=C[C](N)OC=CCF + [H]; 345
N-H: C=CC([NH])OC=CCF + [H]; 436
C-H: C=CC(N)O[C]=CCF + [H]; 451
C-H: C=CC(N)OC=[C]CF + [H]; 462
C-H: C=CC(N)OC=C[CH]F + [H]; 357

**O=C1CCC1CCO**

C-C: O=C1[CH]CC1 + [CH2]CO; 359
C-C: [CH2]C1CCC1=O + [CH2]O; 368
C-O: [CH2]CC1CCC1=O + [OH]; 404
C-H: O=C1[CH]CC1CCO + [H]; 391
C-H: O=C1C[CH]C1CCO + [H]; 425
C-H: O=C1CC[C]1CCO + [H]; 367
C-H: O=C1CCC1[CH]CO + [H]; 412
C-H: O=C1CCC1C[CH]O + [H]; 390
O-H: [O]CCC1CCC1=O + [H]; 446

**CC(C)c1cc(Cc2ccccc2)ccn1**

C-C: [CH3] + C[CH]c1cc(Cc2ccccc2)ccn1; 323
C-C: C[CH]C + [c]1cc(Cc2ccccc2)ccn1; 410
C-C: CC(C)c1c[c]ccn1 + [CH2]c1ccccc1; 378
C-C: [CH2]c1ccnc(C(C)C)c1 + [c]1ccccc1; 383
C-H: [CH2]C(C)c1cc(Cc2ccccc2)ccn1 + [H]; 428
C-H: C[C](C)c1cc(Cc2ccccc2)ccn1 + [H]; 362
C-H: CC(C)c1[c]c(Cc2ccccc2)ccn1 + [H]; 472
C-H: CC(C)c1cc([CH]c2ccccc2)ccn1 + [H]; 352
C-H: CC(C)c1cc(Cc2[c]cccc2)ccn1 + [H]; 471
C-H: CC(C)c1cc(Cc2c[c]ccc2)ccn1 + [H]; 471
C-H: CC(C)c1cc(Cc2cc[c]cc2)ccn1 + [H]; 472
C-H: CC(C)c1cc(Cc2ccccc2)[c]cn1 + [H]; 475
C-H: CC(C)c1cc(Cc2ccccc2)c[c]n1 + [H]; 446

**C=Cc1ccc2cccc(CO)c2c1**

C-C: [CH]=C + OCc1cccc2cc[c]cc12; 488
C-C: C=Cc1ccc2ccc[c]c2c1 + [CH2]O; 417
C-O: [CH2]c1cccc2ccc(C=C)cc12 + [OH]; 336
C-H: [CH]=Cc1ccc2cccc(CO)c2c1 + [H]; 468
C-H: C=[C]c1ccc2cccc(CO)c2c1 + [H]; 429
C-H: C=Cc1[c]cc2cccc(CO)c2c1 + [H]; 469
C-H: C=Cc1c[c]c2cccc(CO)c2c1 + [H]; 472
C-H: C=Cc1ccc2[c]ccc(CO)c2c1 + [H]; 473
C-H: C=Cc1ccc2c[c]cc(CO)c2c1 + [H]; 472
C-H: C=Cc1ccc2cc[c]c(CO)c2c1 + [H]; 471
C-H: C=Cc1ccc2cccc([CH]O)c2c1 + [H]; 347
O-H: C=Cc1ccc2cccc(C[O])c2c1 + [H]; 444
C-H: C=Cc1[c]c2c(CO)cccc2cc1 + [H]; 474

**NN1CCC(CO)CC1=O**

N-N: [NH2] + O=C1CC(CO)CC[N]1; 316
C-C: NN1CC[CH]CC1=O + [CH2]O; 361
C-O: [CH2]C1CCN(N)C(=O)C1 + [OH]; 396
N-H: [NH]N1CCC(CO)CC1=O + [H]; 346
C-H: NN1C[CH]C(CO)CC1=O + [H]; 421
C-H: NN1CC[C](CO)CC1=O + [H]; 410
C-H: NN1CCC([CH]O)CC1=O + [H]; 399
O-H: NN1CCC(C[O])CC1=O + [H]; 440
C-H: NN1CCC(CO)[CH]C1=O + [H]; 395

**C#Cc1cc(N(C)C)nc([N+](=O)[O-])c1**

C-C: [C]#C + CN(C)c1c[c]cc([N+](=O)[O-])n1; 581
C-N: C#Cc1c[c]nc([N+](=O)[O-])c1 + C[N]C; 420
C-N: C#Cc1cc([N]C)nc([N+](=O)[O-])c1 + [CH3]; 322
C-H: [C]#Cc1cc(N(C)C)nc([N+](=O)[O-])c1 + [H]; 560
C-H: C#Cc1[c]c(N(C)C)nc([N+](=O)[O-])c1 + [H]; 475
C-H: C#Cc1cc(N([CH2])C)nc([N+](=O)[O-])c1 + [H]; 381
C-H: C#Cc1[c]c([N+](=O)[O-])nc(N(C)C)c1 + [H]; 493
C-N: C#Cc1c[c]nc(N(C)C)c1 + O=[N+][O-]; 281

**CSc1cnccn1**

C-S: [CH3] + [S]c1cnccn1; 309
C-S: C[S] + [c]1cnccn1; 353
C-H: [CH2]Sc1cnccn1 + [H]; 397
C-H: CSc1[c]nccn1 + [H]; 447
C-H: CSc1cn[c]cn1 + [H]; 456
C-H: CSc1cnc[c]n1 + [H]; 451